# Conformers, computed (isolated molecules, atoms numbered as in the SMILES, hydrogens last, ±0.4 kJ/mol)

## C#CCCOCOCC(F)(F)F

conformer	shape	ΔE (kJ/mol)
1	C2-C3-C4-O5 66°; C3-C4-O5-C6 -161°; C4-O5-C6-O7 67°; O5-C6-O7-C8 63°; C6-O7-C8-C9 96°	0.00
2	C2-C3-C4-O5 -68°; C3-C4-O5-C6 165°; C4-O5-C6-O7 65°; O5-C6-O7-C8 67°; C6-O7-C8-C9 98°	3.49
3	C2-C3-C4-O5 67°; C3-C4-O5-C6 -105°; C4-O5-C6-O7 -72°; O5-C6-O7-C8 -66°; C6-O7-C8-C9 -97°	4.38
4	C2-C3-C4-O5 178°; C3-C4-O5-C6 88°; C4-O5-C6-O7 71°; O5-C6-O7-C8 65°; C6-O7-C8-C9 179°	4.79
5	C2-C3-C4-O5 61°; C3-C4-O5-C6 81°; C4-O5-C6-O7 69°; O5-C6-O7-C8 64°; C6-O7-C8-C9 -177°	7.41

## CC(=O)C(=O)Cc1cccs1

conformer	shape	ΔE (kJ/mol)
1	C1-C2-C4-O5 15°; C2-C4-C6-C7 75°; C4-C6-C7-C8 -95°	0.00
2	C1-C2-C4-O5 -13°; C2-C4-C6-C7 -79°; C4-C6-C7-C8 -83°	1.59
3	C1-C2-C4-O5 3°; C2-C4-C6-C7 -177°; C4-C6-C7-C8 -94°	4.41
4	C1-C2-C4-O5 -2°; C2-C4-C6-C7 -170°; C4-C6-C7-C8 -52°	6.09

## C=CN1C[C@H](C=O)C[C@H]2[C@H]1CN[C@H]([N+](=O)[O-])N2C

conformer	shape	ΔE (kJ/mol)
1	C1-C2-N3-C4 -2°; C4-C5-C6-O7 -122°; N12-C13-N14-O15 30°; C8 on C9 equatorial; N3 on C10 equatorial; N14 on C13 axial; C18 on N17 axial	0.00
2	C1-C2-N3-C4 -104°; C4-C5-C6-O7 -120°; N12-C13-N14-O15 -147°; C8 on C9 equatorial; N3 on C10 equatorial; N14 on C13 axial; C18 on N17 axial	12.50
3	C1-C2-N3-C4 161°; C4-C5-C6-O7 -114°; N12-C13-N14-O15 38°; C8 on C9 equatorial; N3 on C10 equatorial; N14 on C13 axial; C18 on N17 axial	26.26
4	C1-C2-N3-C4 159°; C4-C5-C6-O7 107°; N12-C13-N14-O15 -143°; C8 on C9 equatorial; N3 on C10 equatorial; N14 on C13 axial; C18 on N17 axial	30.37